**Reaction energies (computed, isolated molecules, 298.15 K, ±0.6 kcal/mol)**

reaction: type, heat of reaction (kcal/mol), ΔG (kcal/mol), log10 K
CC(Br)S(C)=O + ClCl -> CS(=O)C(C)(Cl)Br + Cl: chlorination of a saturated carbon, -25.9, -25.0, 18.3
CC(Br)S(C)=O + ClCl -> CC(Br)S(=O)CCl + Cl: chlorination of a saturated carbon, -24.2, -23.5, 17.2
CC(Br)S(C)=O + C -> CC + CS(=O)CBr: exchange of groups with methane, 6.7, 5.7, -4.2
CC(Br)S(C)=O + Cl -> CC(Cl)S(C)=O + Br: exchange of bromine for chlorine, 2.1, 2.0, -1.5
CC(Br)c1ccc(C(F)(F)F)cc1 + ClCl -> CC(Br)c1ccc(C(F)(F)F)c(Cl)c1 + Cl: chlorination of the aromatic ring, -25.9, -25.0, 18.3
CC(Br)c1ccc(C(F)(F)F)cc1 + ClCl -> CC(Br)c1ccc(C(F)(F)F)cc1Cl + Cl: chlorination of the aromatic ring, -27.6, -26.8, 19.6
CC(Br)c1ccc(C(F)(F)F)cc1 + ClCl -> CC(Cl)(Br)c1ccc(C(F)(F)F)cc1 + Cl: chlorination of a saturated carbon, -25.3, -24.1, 17.7
CC(Br)c1ccc(C(F)(F)F)cc1 + Cl -> CC(Cl)c1ccc(C(F)(F)F)cc1 + Br: exchange of bromine for chlorine, 2.2, 2.0, -1.5
CC(Br)c1ccc(N)cc1 + O[N+](=O)[O-] -> CC(Br)c1ccc(N)cc1[N+](=O)[O-] + O: nitration of the aromatic ring with nitric acid, -27.5, -25.7, 18.8
CC(Br)c1ccc(N)cc1 + Cl -> CC(Cl)c1ccc(N)cc1 + Br: exchange of bromine for chlorine, 2.3, 2.2, -1.6
CC(Br)c1ccc(N)cc1 -> C=Cc1ccc(N)cc1 + Br: loss of hydrogen bromide, 16.5, 5.7, -4.2
CC(Br)c1ccc(N)cc1 + ClCl -> CC(Br)c1ccc(N)cc1Cl + Cl: chlorination of the aromatic ring, -28.9, -28.2, 20.7
CC(Br)c1ccc([N+](=O)[O-])cc1 + C -> CCBr + Cc1ccc([N+](=O)[O-])cc1: exchange of groups with methane, 3.0, 0.0, 0.0
CC(Br)c1ccc([N+](=O)[O-])cc1 + O[N+](=O)[O-] -> CC(Br)c1ccc([N+](=O)[O-])cc1[N+](=O)[O-] + O: nitration of the aromatic ring with nitric acid, -24.1, -22.3, 16.4
CC(Br)c1ccc([N+](=O)[O-])cc1 + ClCl -> CC(Cl)(Br)c1ccc([N+](=O)[O-])cc1 + Cl: chlorination of a saturated carbon, -25.2, -24.0, 17.6
CC(Br)c1ccc([N+](=O)[O-])cc1 + Cl -> CC(Cl)c1ccc([N+](=O)[O-])cc1 + Br: exchange of bromine for chlorine, 2.1, 2.0, -1.5
CC(Br)c1ccccc1 + ClCl -> CC(Cl)(Br)c1ccccc1 + Cl: chlorination of a saturated carbon, -25.6, -24.6, 18.0
CC(Br)c1ccccc1 + C -> CCBr + Cc1ccccc1: exchange of groups with methane, 4.1, 1.2, -0.9
CC(Br)c1ccccc1 -> C=Cc1ccccc1 + Br: loss of hydrogen bromide, 16.4, 5.5, -4.0
CC(Br)c1ccccc1 + ClCl -> ClCC(Br)c1ccccc1 + Cl: chlorination of a saturated carbon, -27.5, -27.0, 19.8
CC(Br)c1ccco1 -> C=Cc1ccco1 + Br: loss of hydrogen bromide, 14.7, 4.3, -3.2
CC(Br)c1ccco1 + ClCl -> ClCC(Br)c1ccco1 + Cl: chlorination of a saturated carbon, -27.4, -27.0, 19.8
CC(Br)c1ccco1 + Cl -> CC(Cl)c1ccco1 + Br: exchange of bromine for chlorine, 2.5, 2.4, -1.8
CC(Br)c1ccco1 + C -> CCBr + Cc1ccco1: exchange of groups with methane, 3.0, 0.7, -0.5
CC(Br)c1ccncc1 + Cl -> CC(Cl)c1ccncc1 + Br: exchange of bromine for chlorine, 2.1, 2.1, -1.5
CC(Br)c1ccncc1 + ClCl -> CC(Cl)(Br)c1ccncc1 + Cl: chlorination of a saturated carbon, -25.3, -24.2, 17.8
CC(Br)c1ccncc1 + N -> CC(N)c1ccncc1 + Br: exchange of bromine for amino, 3.6, 4.1, -3.0
CC(Br)c1ccncc1 + O[N+](=O)[O-] -> CC(Br)c1ccnc([N+](=O)[O-])c1 + O: nitration of the aromatic ring with nitric acid, -28.4, -26.8, 19.7
CC(C)(C)C(Br)CCO + ClCl -> CC(C)(C)C(Cl)(Br)CCO + Cl: chlorination of a saturated carbon, -25.2, -23.9, 17.5
CC(C)(C)C(Br)CCO + Cl -> CC(C)(C)C(Cl)CCO + Br: exchange of bromine for chlorine, 1.8, 1.7, -1.2
CC(C)(C)C(Br)CCO + C -> CC(C)(C)CBr + CCCO: exchange of groups with methane, 4.1, 1.6, -1.1
CC(C)(C)C(Br)CCO + C -> CC(Br)C(C)(C)C + CCO: exchange of groups with methane, 3.1, 0.9, -0.7
CC(C)(C)C(Br)CS -> CC(C)(C)C=CS + Br: loss of hydrogen bromide, 16.1, 4.9, -3.6
CC(C)(C)C(Br)CS + Cl -> CC(C)(C)C(Cl)CS + Br: exchange of bromine for chlorine, 1.7, 1.6, -1.2
CC(C)(C)C(Br)CS + N -> CC(C)(C)C(N)CS + Br: exchange of bromine for amino, 4.4, 5.1, -3.7
CC(C)(C)C(Br)CS + ClCl -> CC(C)(C)C(Cl)(Br)CS + Cl: chlorination of a saturated carbon, -24.6, -23.6, 17.3
CC(C)(C)CC(Br)CCO + Cl -> CC(C)(C)CC(Cl)CCO + Br: exchange of bromine for chlorine, 1.8, 1.7, -1.2
CC(C)(C)CC(Br)CCO + C -> CCC(Br)CC(C)(C)C + CO: exchange of groups with methane, 6.2, 4.2, -3.0
CC(C)(C)CC(Br)CCO -> CC(C)(C)C=CCCO + Br: loss of hydrogen bromide, 14.9, 3.9, -2.9
CC(C)(C)CC(Br)CCO + ClCl -> CC(C)(C)CC(Cl)(Br)CCO + Cl: chlorination of a saturated carbon, -23.4, -21.9, 16.0
CC(C)(C)CC(Br)c1ccc(C#N)cc1 + ClCl -> CC(C)(C)CC(Br)c1ccc(C#N)c(Cl)c1 + Cl: chlorination of the aromatic ring, -27.2, -26.4, 19.4
CC(C)(C)CC(Br)c1ccc(C#N)cc1 + Cl -> CC(C)(C)CC(Cl)c1ccc(C#N)cc1 + Br: exchange of bromine for chlorine, 2.4, 2.4, -1.7
CC(C)(C)CC(Br)c1ccc(C#N)cc1 + ClCl -> CC(C)(C)CC(Cl)(Br)c1ccc(C#N)cc1 + Cl: chlorination of a saturated carbon, -22.2, -20.7, 15.2
CC(C)(C)CC(Br)c1ccc(C#N)cc1 + C -> CC(C)C + CCC(Br)c1ccc(C#N)cc1: exchange of groups with methane, 3.4, 0.8, -0.6
CC(C)(C)CC(Br)c1cccs1 + ClCl -> CC(C)(C)CC(Cl)(Br)c1cccs1 + Cl: chlorination of a saturated carbon, -22.5, -21.1, 15.5
CC(C)(C)CC(Br)c1cccs1 + Cl -> CC(C)(C)CC(Cl)c1cccs1 + Br: exchange of bromine for chlorine, 2.5, 2.4, -1.8
CC(C)(C)CC(Br)c1cccs1 + N -> CC(C)(C)CC(N)c1cccs1 + Br: exchange of bromine for amino, 4.6, 5.2, -3.8
CC(C)(C)CC(Br)c1cccs1 + ClCl -> CC(C)(C)CC(Br)c1cc(Cl)cs1 + Cl: chlorination of the aromatic ring, -27.4, -26.7, 19.6